## Computed proton affinities (isolated molecules, 298.15 K, from a machine-learned potential, ±0.5 kcal/mol)

### N#CC(O)(COC(F)(F)F)C1CCC1

ion formed: atom, proton affinity (kcal/mol)
- [NH+]#CC(O)(COC(F)(F)F)C1CCC1: N, 188.4
- N#CC([OH2+])(COC(F)(F)F)C1CCC1: O, 175.9
- N#CC(O)(C[OH+]C(F)(F)F)C1CCC1: O, 169.7

### C=C(C)C1CN1C(=O)OC

- C=C(C)C1CN1C(=[OH+])OC: O, 206.7
- C=C(C)C1CN1C(=O)[OH+]C: O, 183.9

### CC(C)C(O)C(=O)OC[N+](=O)[O-]

- CC(C)C(O)C(=[OH+])OC[N+](=O)[O-]: O, 191.8
- CC(C)C([OH2+])C(=O)OC[N+](=O)[O-]: O, 186.8

### N#CCC(=O)c1ccc(C#N)cc1

- N#CCC(=O)c1ccc(C#[NH+])cc1: N, 188.7
- N#CCC(=[OH+])c1ccc(C#N)cc1: O, 188.2
- N#Cc1ccc(C(=O)CC#[NH+])cc1: N, 186.8

### N#CC(S)CC=O

- [NH+]#CC(S)CC=O: N, 191.4
- N#CC(S)CC=[OH+]: O, 180.5

### Cc1ccc(CC(=O)c2cccs2)cc1

- Cc1ccc(CC(=[OH+])c2cccs2)cc1: O, 215.8

### NC(=O)c1ccc2ccccc2n1

- NC(=O)c1ccc2ccccc2[nH+]1: N, 224.9
- NC(=[OH+])c1ccc2ccccc2n1: O, 217.1

### CCc1cccc(C(C)=O)c1

- CCc1cccc(C(C)=[OH+])c1: O, 207.3

### CS(=O)(=O)c1ccnc(Br)n1

- CS(=O)(=O)c1ccnc(Br)[nH+]1: N, 203.3
- CS(=O)(=O)c1cc[nH+]c(Br)n1: N, 202.5
- CS(=O)(=[OH+])c1ccnc(Br)n1: O, 190.5

### COCC(=N)c1ccc(F)cc1

- COCC(=[NH2+])c1ccc(F)cc1: N, 230.7

### ClN1CCC(Br)CC1

- Cl[NH+]1CCC(Br)CC1: N, 210.7